Calculated positions (Å) and forces (eV/Å, ±0.009), one bond to hydrogen stretched or pressed. Atoms in the order of the SMILES, hydrogens last

molecule	bond	relaxed length (Å)	length (Å)	force on H, away from its neighbour (eV/Å)	energy above the relaxed shape (eV)
C[S@@](=O)/C(=C/[N+](=O)[O-])C1CC1	C10–H18	1.08	1.00	3.86	0.15
ClCCCCCCl	C2–H9	1.09	1.31	-3.96	0.53

C[S@@](=O)/C(=C/[N+](=O)[O-])C1CC1

atom x y z Fx Fy Fz
C1 -0.17 -1.57 -2.08 0.00 0.01 -0.01
S2 -1.04 -0.04 -1.69 -0.01 0.00 -0.01
O3 -2.48 -0.34 -1.74 0.02 0.01 0.00
C4 -0.53 -0.02 0.04 0.02 0.00 0.00
C5 -1.55 -0.11 0.90 0.01 0.01 0.02
N6 -1.35 -0.03 2.33 0.02 0.00 0.00
O7 -2.29 0.43 2.98 0.01 -0.01 -0.01
O8 -0.30 -0.42 2.81 -0.03 0.01 0.00
C9 0.91 0.14 0.32 0.01 0.00 0.04
C10 1.74 1.11 -0.48 1.76 -2.09 2.53
C11 1.42 1.40 0.96 0.02 -0.04 0.02
H12 0.89 -1.45 -1.90 0.00 0.00 0.00
H13 -0.59 -2.37 -1.46 0.00 -0.01 0.01
H14 -0.36 -1.77 -3.13 0.00 0.00 0.00
H15 -2.58 -0.17 0.60 -0.01 0.00 -0.01
H16 1.40 -0.77 0.63 0.00 0.00 0.01
H17 2.74 0.82 -0.74 0.01 -0.03 0.05
H18 1.27 1.67 -1.16 -1.81 2.15 -2.64
H19 0.70 2.17 1.17 -0.01 0.01 -0.01
H20 2.21 1.29 1.69 0.00 0.00 0.01

ClCCCCCCl

atom x y z Fx Fy Fz
Cl1 -0.26 2.91 -1.64 -0.03 -0.13 -0.05
C2 -1.01 1.32 -1.97 2.09 -1.41 -2.37
C3 -1.10 0.47 -0.72 0.20 -0.11 -0.17
C4 0.26 0.09 -0.14 0.00 0.03 0.04
C5 0.12 -0.81 1.08 -0.02 -0.01 0.01
C6 1.48 -1.18 1.64 -0.02 0.01 0.01
Cl7 1.33 -2.26 3.05 0.00 0.00 0.01
H8 -1.99 1.52 -2.39 0.11 -0.07 -0.15
H9 -0.26 0.75 -2.88 -2.32 1.67 2.74
H10 -1.69 1.00 0.03 -0.01 0.06 -0.02
H11 -1.65 -0.44 -0.98 -0.01 -0.01 -0.01
H12 0.80 0.99 0.12 0.00 -0.01 -0.01
H13 0.85 -0.42 -0.91 -0.02 0.00 -0.02
H14 -0.41 -1.73 0.82 0.00 0.00 0.00
H15 -0.46 -0.31 1.85 0.01 -0.01 -0.01
H16 2.02 -0.30 1.98 0.00 0.00 0.00
H17 2.09 -1.70 0.91 0.01 -0.01 -0.01